**Isomers (computed, gas phase, 298.15 K)**

C18H30BrNOS (±0.3 kcal/mol):

| isomer | relative enthalpy (kcal/mol) |
| --- | --- |
| CCO[C@@H]1[C@@H](Br)NCC[C@@]1(C)/C=C\[C@H]1C[C@@H]2CCC[C@H]2CS1 | 4.5 |
| CCO[C@@H]1[C@@H](Br)NCC[C@]1(C)/C=C/[C@H]1C[C@H]2CCC[C@@H]2CS1 | 2.0 |
| CCO[C@@H]1[C@@H](Br)NCC[C@]1(C)/C=C\[C@H]1C[C@H]2CCC[C@@H]2CS1 | 1.7 |
| CCO[C@@H]1[C@@H](Br)NCC[C@]1(C)/C=C/[C@@H]1C[C@H]2CCC[C@H]2CS1 | 0.0 |

C13H12O2 (±0.2 kcal/mol):

| isomer | relative enthalpy (kcal/mol) |
| --- | --- |
| O=C(O)/C=C/C=C\C=C/c1ccccc1 | 4.2 |
| O=C(O)/C=C/C=C/C=C\c1ccccc1 | 2.5 |
| O=C(O)/C=C/C=C\C=C\c1ccccc1 | 1.4 |
| O=C(O)/C=C/C=C/C=C/c1ccccc1 | 0.0 |

C12H16O2 (±0.2 kcal/mol):

| isomer | relative enthalpy (kcal/mol) |
| --- | --- |
| OO[C@@H]1CCC[C@H]1Cc1ccccc1 | 0.1 |
| OO[C@@H]1CCC[C@@H]1Cc1ccccc1 | 0.0 |

C9H10O3 (±0.2 kcal/mol):

| isomer | relative enthalpy (kcal/mol) |
| --- | --- |
| C#CCC(=O)/C=C\COC(C)=O | 1.0 |
| C#CCC(=O)/C=C/COC(C)=O | 0.0 |

C14H30N2O6SSi (±0.3 kcal/mol):

| isomer | relative enthalpy (kcal/mol) |
| --- | --- |
| COCOC(=O)[C@]1(OC)CCN[C@@H]([Si](C)(C)CS(C)(=O)=O)NCC1 | 1.2 |
| COCOC(=O)[C@]1(OC)CCN[C@H]([Si](C)(C)CS(C)(=O)=O)NCC1 | 0.0 |

C11H20N2O2 (±0.2 kcal/mol):

| isomer | relative enthalpy (kcal/mol) |
| --- | --- |
| CC(=O)NCN(C)[C@@H]1CC[C@@H]2CO[C@H]2C1 | 13.4 |
| CC(=O)NCN(C)[C@@H]1CC[C@@H]2CO[C@@H]2C1 | 1.7 |
| CC(=O)NCN(C)[C@@H]1CC[C@H]2CO[C@H]2C1 | 0.0 |

C8H10O2 (±0.2 kcal/mol):

| isomer | relative enthalpy (kcal/mol) |
| --- | --- |
| C#C[C@@H]1CCC[C@@H]1C(=O)O | 0.5 |
| C#C[C@@H]1CCC[C@H]1C(=O)O | 0.0 |

C4H7BrN3P (±0.4 kcal/mol):

| isomer | relative enthalpy (kcal/mol) |
| --- | --- |
| CP(C)n1cnnc1Br | 1.2 |
| C[P@@](CBr)n1cnnc1 | 0.0 |